Isomers of C16H27N3O5, computed (gas phase, 298.15 K, machine-learned potential, ±4 kJ/mol)

isomer	relative enthalpy (kJ/mol)
COC(=O)[C@@H]1COCCC[C@@H]1CN(C(N)=O)[C@@H]1CCC[C@@H]1C(N)=O	0.0
CCO[C@@H]1C[C@H](CCCCOc2cc(NC)nn2C(C)=O)OCO1	277.2